Computed geometry (isolated molecules, Å, at the energy minimum):

20
C6H11NO2
C 1.47 0.96 -0.32
H 1.95 0.70 0.63
H 0.25 -1.47 -0.76
H 1.23 2.70 -1.59
C 1.68 2.43 -0.63
H 0.39 -2.14 1.37
H -0.49 1.18 0.55
N -1.90 -3.84 0.27
O -2.40 -0.56 1.08
H 2.74 2.68 -0.68
C -0.01 0.60 -0.24
C -0.24 -0.87 0.02
C -1.87 -2.69 0.15
C -1.74 -1.21 0.03
H -0.50 0.86 -1.18
O 0.30 -1.18 1.30
H -2.20 -0.90 -0.90
H -1.84 -0.65 1.86
H 1.95 0.34 -1.09
H 1.22 3.06 0.13

Structure: CCC[C@@H](O)[C@H](O)C#N

32
C13H12N4OS2
O 1.62 1.78 -1.61
S 1.00 -3.22 0.91
C 0.58 -0.57 1.68
H -3.34 2.83 -4.67
C 0.42 -1.93 1.94
H 3.06 -1.18 0.55
H -0.71 0.11 -0.33
C -0.65 -1.54 3.93
C -2.55 2.50 -4.01
C -0.56 -0.15 3.77
H 0.43 3.41 -3.10
C 1.26 -0.02 0.45
N -1.45 3.25 -3.97
H 0.76 -2.13 -1.22
C 0.51 1.29 -1.48
H -1.25 -3.45 5.02
C 1.59 -2.31 -0.54
H 2.69 -0.53 -1.05
H 2.29 -2.98 -1.03
C -0.62 1.68 -2.37
H 1.81 0.89 0.73
C -0.49 2.83 -3.15
S -1.43 -2.17 5.37
C 0.07 0.32 2.63
H -0.96 0.52 4.52
H -2.00 0.06 -1.97
N -0.17 -2.40 3.04
N 0.24 0.37 -0.52
N -2.79 1.38 -3.32
C -1.81 0.98 -2.51
H 0.17 1.38 2.47
C 2.26 -1.00 -0.16

Structure: O=C(N[C@@H]1CCSc2nc(S)ccc21)c1cncnc1

23
C10H7F3O3
C -0.39 -0.26 1.30
H -3.40 1.07 0.51
C 1.50 -0.30 -3.52
O 2.66 -1.00 0.26
C 1.50 -1.19 0.04
O -0.07 -1.60 -1.75
C -2.41 1.00 0.94
H -2.48 2.96 1.82
F 0.37 0.37 -3.67
C -1.66 -0.16 0.75
F 2.47 0.38 -4.09
F 1.39 -1.47 -4.13
C -1.89 2.06 1.67
H 1.13 0.73 2.45
H -0.17 -2.32 0.74
H -0.21 2.78 2.79
H 0.98 -1.79 1.99
O 1.83 -0.44 -2.20
C 0.96 -1.11 -1.39
H -2.06 -0.98 0.17
C 0.13 0.81 2.03
C -0.62 1.96 2.22
C 0.45 -1.50 1.08

Structure: O=C(Cc1ccccc1)C(=O)OC(F)(F)F

44
C13H25BN2O3
N -2.13 1.87 0.11
C 1.10 -2.52 2.14
H -1.43 -1.32 1.11
N 0.90 -2.31 0.82
H -1.73 3.23 -2.38
H 0.38 -1.67 -1.65
H -2.46 0.94 -1.80
B 2.70 -0.64 0.80
H 3.88 0.70 1.51
H 2.52 0.51 -1.73
H -0.56 2.67 1.16
C -2.81 1.77 -1.17
H 0.32 0.31 1.63
H 1.63 -0.12 -3.11
H 0.23 -2.90 0.34
C -1.28 -0.45 0.46
H -2.04 0.90 1.94
H -0.08 -4.34 2.02
H -0.67 3.24 -0.49
O 3.74 -1.51 0.67
H -3.02 3.91 -1.37
H 0.62 2.01 -2.27
C 0.44 1.07 -1.74
C 1.56 0.08 -2.04
C 0.17 0.05 0.58
C -2.73 3.06 -1.98
C -2.25 0.65 0.89
O 2.97 0.63 1.21
C 1.32 -1.23 -1.29
H -0.07 -3.52 3.60
H 1.35 -4.41 3.07
H 2.11 -1.95 -1.51
H 1.29 1.79 0.06
O 1.74 -1.72 2.81
H -0.49 0.66 -2.13
H -3.28 0.30 0.83
C 0.53 -3.78 2.73
H -1.50 -0.77 -0.56
H -3.42 2.99 -2.83
C -0.75 2.35 0.14
H 3.46 -2.39 0.43
H -3.85 1.56 -0.95
C 1.24 -1.01 0.22
C 0.34 1.34 -0.24

Structure: CCN1CC[C@@H]2[C@@H](CCC[C@@]2(NC(C)=O)B(O)O)C1

44
C13H25BN2O3
C 3.10 3.87 1.09
H 4.18 3.98 1.00
H -3.78 -0.72 -2.16
H 3.39 -0.58 0.04
B 1.58 0.05 1.89
C 1.51 0.50 0.34
H 2.61 4.37 0.25
C 2.53 -0.26 -0.56
H 1.43 2.53 -0.37
H 0.84 0.34 3.65
O 3.32 1.65 1.96
H 1.49 -1.09 -2.25
N 1.83 1.93 0.32
H -0.80 2.22 0.12
C -3.91 -0.84 -1.07
H -4.62 -0.08 -0.75
H -1.17 0.99 1.32
H 2.79 4.33 2.02
H -1.88 -2.48 -0.71
H -2.15 1.08 -1.58
H -0.51 -1.34 0.97
C -1.58 -1.44 -0.85
H 0.42 -2.97 -1.10
C -2.29 0.82 -0.51
H -4.57 -2.36 0.31
H -3.12 1.42 -0.14
N -2.65 -0.58 -0.37
O 0.73 0.68 2.76
H 2.71 -2.15 -1.60
H -1.41 -1.29 -1.93
C 1.92 -1.44 -1.32
H -5.48 -2.29 -1.20
H -3.89 -3.02 -1.18
H 2.88 -1.40 1.74
H 2.93 0.45 -1.28
C -1.02 1.16 0.25
C 0.83 -2.15 -0.51
C -0.29 -1.18 -0.09
O 2.21 -1.07 2.35
H 1.28 -2.61 0.37
C 0.12 0.28 -0.26
C 2.77 2.40 1.16
H 0.20 0.48 -1.34
C -4.49 -2.21 -0.77

Structure: CCN1CC[C@@H]2[C@H](CCC[C@]2(NC(C)=O)B(O)O)C1

24
C11H9NO2S
O 0.74 -1.55 0.86
C -2.21 -1.27 -2.00
H 0.45 -3.51 1.20
C 0.05 3.23 1.06
C -0.33 1.14 0.17
H 2.17 -3.04 1.06
H 2.03 3.71 1.74
C 0.98 0.75 0.47
H -0.38 4.19 1.32
S -2.96 0.54 -0.36
H -0.03 -0.99 -1.79
C 1.86 1.69 1.00
H -2.23 -2.05 -2.74
H 1.16 -3.14 -0.39
C 1.39 2.96 1.31
C -1.03 -0.70 -1.47
H 2.88 1.41 1.19
H -4.36 -0.93 -1.70
C -1.27 0.29 -0.56
C -3.34 -0.69 -1.48
O 2.53 -0.89 -0.32
C 1.51 -0.63 0.26
N -0.79 2.36 0.49
C 1.17 -2.90 0.67

Structure: COC(=O)c1cccnc1-c1cccs1